Bonds broken and formed, calculated (gas phase, 298.15 K, bond dissociation enthalpies in kJ/mol, ±2 kJ/mol)

CCCC=Cc1cccc(S(C)(=O)=O)c1 + [H][H] -> CCC + C=Cc1cccc(S(C)(=O)=O)c1
Broken: C-C in CCCC=Cc1cccc(S(C)(=O)=O)c1 424.0, H-H in [H][H] 435.4
Formed: C-H in CCC 424.1, C-H in C=Cc1cccc(S(C)(=O)=O)c1 464.7
ΔH = 859.4 - 888.8 = -29.4 kJ/mol

CCCC=Cc1cccc(S)c1 + Cl -> Sc1cccc(C=CCCCl)c1 + C
Broken: C-C in CCCC=Cc1cccc(S)c1 375.6, Cl-H in Cl 431.1
Formed: C-Cl in Sc1cccc(C=CCCCl)c1 355.7, C-H in C 438.0
ΔH = 806.7 - 793.7 = 13.0 kJ/mol